Computed electron affinities of radicals (isolated molecules, 298.15 K, ±2 kJ/mol):

radical: anion | electron affinity (kJ/mol)
C=C[C](C(=O)OC)S(C)=O: C=C[C-](C(=O)OC)S(C)=O | 226.2